Calculated bonds broken and formed (isolated molecules, 298.15 K, bond dissociation enthalpies in kcal/mol, from a machine-learned potential, ±0.6 kcal/mol)

CCCN(C)C(=O)CC(=O)OC + O → COC(=O)CC(=O)N(C)CO + CC
Broken: C-C in CCCN(C)C(=O)CC(=O)OC 82.2, O-H in O 118.6
Formed: C-O in COC(=O)CC(=O)N(C)CO 94.2, C-H in CC 101.0
ΔH = 200.8 - 195.2 = 5.6 kcal/mol

CCCN(C)C(=O)CC(C)(C)C + O → CO + CCCNC(=O)CC(C)(C)C
Broken: C-N in CCCN(C)C(=O)CC(C)(C)C 87.6, O-H in O 118.6
Formed: C-O in CO 91.8, N-H in CCCNC(=O)CC(C)(C)C 107.5
ΔH = 206.2 - 199.3 = 6.9 kcal/mol